Computed conformers (gas phase, atoms numbered as in the SMILES, hydrogens last, ±0.4 kJ/mol)

N#Cn1ncc(OCCCNc2cnsn2)n1:

conformer: shape, energy above the lowest (kJ/mol)
1: C5-C6-O7-C8 -179°; C6-O7-C8-C9 179°; O7-C8-C9-C10 -62°; C8-C9-C10-N11 -60°; C9-C10-N11-C12 -81°, 0.0
2: C5-C6-O7-C8 -169°; C6-O7-C8-C9 69°; O7-C8-C9-C10 56°; C8-C9-C10-N11 -159°; C9-C10-N11-C12 69°, 1.1
3: C5-C6-O7-C8 -180°; C6-O7-C8-C9 178°; O7-C8-C9-C10 -64°; C8-C9-C10-N11 -178°; C9-C10-N11-C12 69°, 2.6
4: C5-C6-O7-C8 -180°; C6-O7-C8-C9 178°; O7-C8-C9-C10 180°; C8-C9-C10-N11 62°; C9-C10-N11-C12 83°, 4.6
5: C5-C6-O7-C8 -180°; C6-O7-C8-C9 -178°; O7-C8-C9-C10 64°; C8-C9-C10-N11 179°; C9-C10-N11-C12 72°, 4.7

COc1nc(Oc2csc(C)c2O)nc(SC)n1:

1: C1-O2-C3-N4 -180°; N4-C5-O6-C7 -15°; C5-O6-C7-C8 -128°; C10-C12-O13-H26 138°; N14-C15-S16-C17 0°; hydrogen bond O13-H···N4 1.88 Å, 0.0
2: C1-O2-C3-N4 180°; N4-C5-O6-C7 167°; C5-O6-C7-C8 -126°; C10-C12-O13-H26 140°; N14-C15-S16-C17 2°; hydrogen bond O13-H···N14 1.90 Å, 3.4
3: C1-O2-C3-N4 2°; N4-C5-O6-C7 -13°; C5-O6-C7-C8 -126°; C10-C12-O13-H26 140°; N14-C15-S16-C17 0°; hydrogen bond O13-H···N4 1.91 Å, 6.0
4: C1-O2-C3-N4 -180°; N4-C5-O6-C7 177°; C5-O6-C7-C8 54°; C10-C12-O13-H26 176°; N14-C15-S16-C17 0°, 11.4

C=CCOC/C=C\[Si](C)(C)C:

1: C1-C2-C3-O4 6°; C2-C3-O4-C5 84°; C3-O4-C5-C6 77°; O4-C5-C6-C7 -130°; C6-C7-Si8-C9 -178°, 0.0
2: C1-C2-C3-O4 2°; C2-C3-O4-C5 -172°; C3-O4-C5-C6 -70°; O4-C5-C6-C7 -47°; C6-C7-Si8-C9 91°, 0.5
3: C1-C2-C3-O4 -123°; C2-C3-O4-C5 72°; C3-O4-C5-C6 -179°; O4-C5-C6-C7 126°; C6-C7-Si8-C9 -178°, 0.8
4: C1-C2-C3-O4 -124°; C2-C3-O4-C5 70°; C3-O4-C5-C6 -178°; O4-C5-C6-C7 2°; C6-C7-Si8-C9 63°, 0.8
5: C1-C2-C3-O4 124°; C2-C3-O4-C5 176°; C3-O4-C5-C6 176°; O4-C5-C6-C7 -4°; C6-C7-Si8-C9 67°, 1.5

CS(=O)(=O)C(=S)Cc1ccco1:

1: C1-S2-C5-S6 -9°; S2-C5-C7-C8 -103°; C5-C7-C8-C9 87°, 0.0
2: C1-S2-C5-S6 20°; S2-C5-C7-C8 -59°; C5-C7-C8-C9 111°, 1.0
3: C1-S2-C5-S6 83°; S2-C5-C7-C8 69°; C5-C7-C8-C9 -110°, 2.4
4: C1-S2-C5-S6 -5°; S2-C5-C7-C8 79°; C5-C7-C8-C9 64°, 5.8
5: C1-S2-C5-S6 63°; S2-C5-C7-C8 98°; C5-C7-C8-C9 118°, 10.2